Calculated geometry and vibrations (isolated molecules, Å, at the energy minimum):

CCC/C=C\CCN, C7H15N

23
CCC/C=C\CCN C7H15N
C -1.057 -2.342 -0.993
C -2.094 -1.248 -0.791
C -1.517 -0.010 -0.096
C -0.526 0.710 -0.960
C 0.800 0.765 -0.797
C 1.599 0.151 0.312
C 2.094 1.206 1.297
N 0.955 1.804 1.988
H -0.666 -2.685 -0.034
H -1.485 -3.203 -1.505
H -0.217 -1.980 -1.584
H -2.514 -0.954 -1.756
H -2.923 -1.634 -0.195
H -2.333 0.676 0.141
H -1.065 -0.297 0.853
H -0.945 1.214 -1.826
H 1.372 1.335 -1.524
H 2.464 -0.362 -0.114
H 1.013 -0.587 0.858
H 2.732 0.731 2.042
H 2.710 1.936 0.756
H 0.341 2.239 1.310
H 1.263 2.534 2.616

Vibrational wavenumbers, cm⁻¹: 34, 37, 100, 138, 174, 240, 272, 294, 327, 388, 438, 538, 560, 750, 780, 838, 869, 881, 899, 916, 954, 999, 1008, 1077, 1081, 1105, 1118, 1165, 1172, 1226, 1260, 1289, 1298, 1337, 1348, 1362, 1377, 1416, 1424, 1443, 1481, 1496, 1502, 1511, 1514, 1522, 1653, 1709, 2973, 3028, 3034, 3037, 3043, 3070, 3075, 3091, 3107, 3110, 3117, 3124, 3146, 3494, 3584
Zero-point energy: 558 kJ/mol
Entropy at 298.15 K (vibrations below 60 cm^-1 counted as 60): 409.8 J/(mol K)
Rotational constants (GHz): 3.538, 0.983, 0.934

CC(C)(C)c1cc(C#N)[nH]n1, C8H11N3

22
CC(C)(C)c1cc(C#N)[nH]n1 C8H11N3
C 0.535 0.146 -1.969
C 0.824 0.447 -0.501
C 0.888 1.962 -0.293
C 2.163 -0.179 -0.104
C -0.266 -0.127 0.367
C -1.419 -0.844 -0.014
C -2.064 -1.128 1.173
C -3.273 -1.821 1.442
N -4.259 -2.382 1.676
N -1.305 -0.594 2.160
N -0.214 0.016 1.694
H -0.407 0.592 -2.288
H 0.491 -0.928 -2.152
H 1.329 0.560 -2.590
H 1.098 2.197 0.749
H -0.058 2.431 -0.566
H 1.676 2.390 -0.913
H 2.143 -1.260 -0.246
H 2.964 0.233 -0.718
H 2.385 0.024 0.943
H -1.746 -1.119 -0.999
H -1.485 -0.618 3.148

Vibrational wavenumbers, cm⁻¹: 24, 102, 118, 185, 223, 238, 285, 302, 304, 338, 339, 426, 458, 482, 540, 548, 558, 649, 680, 739, 837, 850, 952, 959, 967, 989, 1044, 1051, 1058, 1133, 1197, 1250, 1252, 1278, 1299, 1399, 1399, 1408, 1428, 1459, 1485, 1493, 1495, 1496, 1509, 1511, 1536, 1588, 2286, 3030, 3031, 3035, 3106, 3108, 3109, 3115, 3124, 3128, 3282, 3668
Zero-point energy: 478 kJ/mol
Entropy at 298.15 K (vibrations below 60 cm^-1 counted as 60): 423.7 J/(mol K)
Rotational constants (GHz): 2.766, 0.614, 0.564